# Isomers (calculated, gas phase, 298.15 K)

## C11H11NO2 (±3 kJ/mol)

isomer	relative enthalpy (kJ/mol)
O=[N+]([O-])[C@@H]1[C@H]2[C@H](Cc3ccccc3)[C@H]21	312
O=[N+]([O-])C=C=CCCc1ccccc1	267
C=C/C=C(/OC)C(=O)c1ccncc1	28
N#C[C@](O)(Cc1ccccc1)[C@H]1CO1	0

## C9H14O3S (±1 kJ/mol)

isomer	relative enthalpy (kJ/mol)
CC#CC[C@H](C)OC(=O)C[S@](C)=O	1
CC#CC[C@H](C)OC(=O)C[S@@](C)=O	0

## C13H12OS (±1 kJ/mol)

isomer	relative enthalpy (kJ/mol)
COc1ccsc1/C=C\c1ccccc1	15
COc1ccsc1/C=C/c1ccccc1	0

## C12H10BrNO (±3 kJ/mol)

isomer	relative enthalpy (kJ/mol)
C=C(CO/C=C\Br)c1ccc(C#N)cc1	256
C=C(Br)CO/C=C\c1ccc(C#N)cc1	240
Cc1cc(Br)cc2ccc(/C=N/O)cc12	182
N#Cc1ccc([C@H]2CC[C@@H](Br)C2=O)cc1	94
CC(=O)Nc1cccc2ccc(Br)cc12	7
CC(=O)Nc1ccc2cccc(Br)c2c1	0

## C6H9N5O4S2 (±1.1 kJ/mol)

isomer	relative enthalpy (kJ/mol)
O=C(O)[C@H]1CN[C@@H]1S(=O)(=O)Nc1[nH]nnc1S	2
O=C(O)[C@H]1CN[C@H]1S(=O)(=O)Nc1[nH]nnc1S	0

## C12H12O2S2 (±3 kJ/mol)

isomer	relative enthalpy (kJ/mol)
c1ccc(OCSSCc2ccco2)cc1	103
CS(=O)(=O)c1ccc(Cc2ccccc2)s1	51
O=C(Cc1cccs1)C[C@H](O)c1cccs1	47
CS(=O)(=O)c1cscc1Cc1ccccc1	36
Cc1ccc(-c2ccc(S(C)(=O)=O)s2)cc1	32
CSc1cccc2ccc(S(C)(=O)=O)cc12	9
CSc1ccc2cccc(S(C)(=O)=O)c2c1	7
CC(=O)O[C@H](Cc1cccs1)c1cccs1	0

## C10H12ClN3O (±1 kJ/mol)

isomer	relative enthalpy (kJ/mol)
CC(C)[C@]1(Cl)CC[C@@H](C#N)c2nnoc21	6
CC(C)[C@]1(Cl)CC[C@H](C#N)c2nnoc21	0

## C14H17N3S (±3 kJ/mol)

isomer	relative enthalpy (kJ/mol)
C#C[C@H]1C[C@@]2(CSc3ccnnc3)CC[C@H]2CN1	374
C(#C[C@H]1C[C@H]2NCCCS[C@H]2C1)c1ccnnc1	281
Nc1snc2c1[C@H](CCc1ccccc1)[C@@H](N)C2	0